# Calculated reaction enthalpies from bond strengths (isolated molecules, 298.15 K, bond dissociation enthalpies in kJ/mol, machine-learned potential, ±2 kJ/mol)

CC(=O)COCC=O + Br (hydrogen bromide) → CC(=O)Br + COCC=O; broken C-C in CC(=O)COCC=O 329.3, Br-H in Br (hydrogen bromide) 364.7; formed C-Br in CC(=O)Br 290.0, C-H in COCC=O 404.4; ΔH 694.0 - 694.4 = -0.4 kJ/mol

C=CC1C(=O)NC1Cl + ClCl (chlorine) → C=CC1C(=O)NC1(Cl)Cl + Cl (hydrogen chloride); broken C-H in C=CC1C(=O)NC1Cl 408.0, Cl-Cl in ClCl (chlorine) 242.0; formed C-Cl in C=CC1C(=O)NC1(Cl)Cl 330.8, H-Cl in Cl (hydrogen chloride) 431.1; ΔH 650.0 - 761.9 = -111.9 kJ/mol

CCNC(N)=S + Cl (hydrogen chloride) → CCNC(=S)NCl + [H][H] (hydrogen); broken N-H in CCNC(N)=S 404.3, Cl-H in Cl (hydrogen chloride) 431.1; formed N-Cl in CCNC(=S)NCl 220.8, H-H in [H][H] (hydrogen) 435.4; ΔH 835.4 - 656.2 = 179.2 kJ/mol